Calculated reaction enthalpies from bond strengths (gas phase, 298.15 K, bond dissociation enthalpies in kJ/mol, from a machine-learned potential, ±2 kJ/mol)

C#CCN1C=CNC=C1 + [H][H] → CN1C=CNC=C1 + C#C
Broken: C-C in C#CCN1C=CNC=C1 471, H-H in [H][H] 435
Formed: C-H in CN1C=CNC=C1 374, C-H in C#C 557
ΔH = 906 - 931 = -25 kJ/mol

CC(C)CC(=O)CC=O + ClCl → CC(C)CC(=O)Cl + O=CCCl
Broken: C-C in CC(C)CC(=O)CC=O 313, Cl-Cl in ClCl 242
Formed: C-Cl in CC(C)CC(=O)Cl 354, C-Cl in O=CCCl 312
ΔH = 555 - 666 = -111 kJ/mol

CC(CC(=O)O)=NO + CCl → CC + O=C(O)CC(Cl)=NO
Broken: C-C in CC(CC(=O)O)=NO 417, C-Cl in CCl 350
Formed: C-C in CC 377, C-Cl in O=C(O)CC(Cl)=NO 380
ΔH = 767 - 757 = 10 kJ/mol

CP(C)C1(C)CC1 + BrBr → CBr + CP(C)C1(Br)CC1
Broken: C-C in CP(C)C1(C)CC1 380, Br-Br in BrBr 192
Formed: C-Br in CBr 294, C-Br in CP(C)C1(Br)CC1 303
ΔH = 572 - 597 = -25 kJ/mol